## Conformers of NS(=O)(=O)c1nnnc2cccnc12, computed (gas phase, atoms numbered as in the SMILES, hydrogens last, ±0.1 kcal/mol)

{"conformer": "1", "shape": "H15-N1-S2-O3 -48°; N1-S2-C5-N6 0°", "energy_above_the_lowest_kcal_per_mol": 0.00}
{"conformer": "2", "shape": "H15-N1-S2-O3 -173°; N1-S2-C5-N6 -134°; hydrogen bond N1-H···N13 2.24 Å", "energy_above_the_lowest_kcal_per_mol": 1.15}
{"conformer": "3", "shape": "H15-N1-S2-O3 113°; N1-S2-C5-N6 128°", "energy_above_the_lowest_kcal_per_mol": 1.94}